Bond strengths of CP(C)C1CC(=O)NC1=O (calculated, gas phase, 298.15 K, ±0.5 kcal/mol)

bond: radicals formed, bond dissociation enthalpy (kcal/mol)
C-P: [CH3] (methyl radical) + C[P]C1CC(=O)NC1=O, 75.0
C-P: C[P]C + O=C1[CH]CC(=O)N1, 68.8
C-H: [CH2]P(C)C1CC(=O)NC1=O + [H] (hydrogen atom), 98.8
C-H: CP(C)[C]1CC(=O)NC1=O + [H] (hydrogen atom), 88.6
C-H: CP(C)C1[CH]C(=O)NC1=O + [H] (hydrogen atom), 93.5
N-H: CP(C)C1CC(=O)[N]C1=O + [H] (hydrogen atom), 117.3